Calculated bond dissociation enthalpies of CS(=O)(=O)c1nc2ccc(C3CC3)cc2[nH]1 (isolated molecules, 298.15 K, machine-learned potential, ±3 kJ/mol)

| bond | radicals formed | bond dissociation enthalpy (kJ/mol) |
| --- | --- | --- |
| C-H | CS(=O)(=O)c1nc2[c]cc(C3CC3)cc2[nH]1 + [H] | 480 |
| C-H | CS(=O)(=O)c1nc2ccc(C3CC3)[c]c2[nH]1 + [H] | 476 |
| C-H | CS(=O)(=O)c1nc2c[c]c(C3CC3)cc2[nH]1 + [H] | 474 |
| C-C | CS(=O)(=O)c1nc2cc[c]cc2[nH]1 + [CH]1CC1 | 473 |
| C-H | CS(=O)(=O)c1nc2ccc(C3[CH]C3)cc2[nH]1 + [H] | 453 |
| C-H | [CH2]S(=O)(=O)c1nc2ccc(C3CC3)cc2[nH]1 + [H] | 437 |
| N-H | CS(=O)(=O)C1=Nc2ccc(C3CC3)cc2[N]1 + [H] | 421 |
| C-H | CS(=O)(=O)c1nc2ccc([C]3CC3)cc2[nH]1 + [H] | 405 |
| C-S | C[S](=O)=O + [c]1nc2ccc(C3CC3)cc2[nH]1 | 349 |
| C-S | [CH3] + O=[S](=O)c1nc2ccc(C3CC3)cc2[nH]1 | 311 |